Computed bonds broken and formed (gas phase, 298.15 K, bond dissociation enthalpies in kcal/mol, machine-learned potential, ±0.5 kcal/mol):

CCc1ccc(C2CC2)s1 + O → OC1CC1 + CCc1cccs1: ΔH 15.3 kcal/mol
  broken: C-C in CCc1ccc(C2CC2)s1 116.9, O-H in O 118.6
  formed: C-O in OC1CC1 102.7, C-H in CCc1cccs1 117.5